Computed positions (Å), displacements from the relaxed shape (Å), forces (eV/Å, ±0.009) and work on the way back, half of force times distance (eV), distorted molecules. Atoms in the order of the SMILES, hydrogens last

CN(C)[C@@H]1C[C@@H]1Br

atom x y z dx dy dz Fx Fy Fz work
C1 -0.66 -1.74 -0.14 0.04 -0.06 0.06 -3.62 6.39 0.26 0.26
N2 -0.49 -0.26 -0.35 0.09 -0.02 -0.09 -0.06 0.02 1.92 0.09
C3 -0.69 0.13 -1.74 0.13 -0.12 -0.13 -6.56 5.06 5.73 1.10
C4 0.74 0.29 0.31 0.04 0.10 0.10 -0.93 -6.38 -17.32 1.20
C5 0.83 0.25 1.56 -0.07 -0.03 -0.13 11.62 -0.17 9.20 1.00
C6 0.83 1.53 0.91 -0.01 0.00 0.05 3.68 5.45 -1.66 0.06
Br7 -0.55 2.69 1.08 0.10 -0.01 0.05 -2.12 1.34 0.23 0.11
H8 -1.59 -1.97 -0.54 0.11 0.00 -0.02 -2.06 -0.40 -0.46 0.11
H9 -0.05 -2.09 -0.75 -0.08 0.11 0.09 5.83 -4.17 -4.53 0.67
H10 -0.63 -2.01 0.82 -0.08 0.01 -0.01 0.60 -1.10 3.85 0.05
H11 -1.93 0.03 -1.83 -0.11 0.07 0.10 3.30 -0.21 -0.71 0.22
H12 -0.65 1.31 -1.61 0.09 -0.02 0.01 0.42 -2.27 -1.21 -0.04
H13 -0.12 -0.29 -2.42 -0.02 -0.13 -0.08 2.66 -1.98 -3.54 -0.24
H14 1.65 -0.19 -0.45 0.09 -0.07 -0.06 -1.66 1.84 2.21 0.21
H15 1.91 -0.07 2.05 0.06 -0.07 -0.07 -2.70 0.71 -1.18 0.06
H16 0.17 -0.02 2.15 0.14 -0.09 -0.14 -6.68 -2.16 5.38 0.75
H17 1.75 2.19 0.51 0.00 0.11 -0.18 -1.73 -1.99 1.82 0.27

Sum of the work: 5.88 eV. Energy above the relaxed shape: 5.59 eV

N[C@@H](CO)C[SiH3]

atom x y z dx dy dz Fx Fy Fz work
N1 -0.37 -1.94 0.31 0.08 0.02 0.05 -3.34 -1.24 -3.56 0.24
C2 -0.32 -0.51 0.47 0.00 0.00 0.00 0.55 0.76 0.66 0.00
C3 1.09 -0.28 1.00 0.00 0.00 0.00 0.16 0.44 0.10 0.00
O4 2.06 -0.74 0.09 0.00 0.00 0.00 0.02 0.07 0.00 0.00
C5 -0.57 0.21 -0.85 0.00 0.00 0.00 -0.02 -0.21 0.04 0.00
Si6 -0.45 2.08 -0.80 0.00 0.00 0.00 0.01 0.02 0.01 0.00
H7 -1.28 -2.17 -0.28 0.00 0.00 0.00 2.59 0.46 1.40 0.00
H8 -0.53 -2.44 1.14 0.00 0.00 0.00 0.04 -0.30 1.36 0.00
H9 -1.03 -0.13 1.22 0.00 0.00 0.00 -0.04 0.01 0.00 0.00
H10 1.27 0.78 1.17 0.00 0.00 0.00 0.08 0.04 0.02 0.00
H11 1.19 -0.79 1.97 0.00 0.00 0.00 -0.03 0.01 -0.03 0.00
H12 1.74 -1.60 -0.21 0.00 0.00 0.00 -0.02 -0.01 0.03 0.00
H13 0.13 -0.17 -1.60 0.00 0.00 0.00 0.01 0.00 -0.03 0.00
H14 -1.57 -0.04 -1.21 0.00 0.00 0.00 -0.01 -0.01 -0.01 0.00
H15 0.93 2.53 -0.55 0.00 0.00 0.00 0.00 0.00 0.00 0.00
H16 -0.90 2.63 -2.09 0.00 0.00 0.00 0.00 -0.01 0.00 0.00
H17 -1.31 2.61 0.28 0.00 0.00 0.00 0.00 -0.01 0.00 0.00

Sum of the work: 0.24 eV. Energy above the relaxed shape: 0.27 eV

C=C(C)[C@@H]1OCOO1

atom x y z dx dy dz Fx Fy Fz work
C1 -1.98 0.99 0.55 0.06 0.04 -0.06 -1.27 -1.45 0.83 0.09
C2 -0.68 0.66 0.28 0.09 -0.03 0.00 -4.88 -0.74 0.04 0.21
C3 0.32 1.64 0.36 -0.03 -0.04 -0.01 4.40 2.65 1.28 0.13
C4 -0.42 -0.75 -0.21 0.00 -0.07 -0.01 3.19 4.92 0.46 0.17
O5 0.58 -1.27 0.60 -0.04 0.00 0.04 1.62 -1.21 -1.87 0.07
C6 1.53 -1.76 -0.44 -0.02 -0.02 -0.05 -0.05 1.28 1.42 0.05
O7 0.88 -1.87 -1.61 0.04 -0.04 -0.01 -1.82 0.77 -1.12 0.05
O8 0.10 -0.57 -1.51 -0.01 0.01 0.00 0.41 -1.10 -0.18 0.01
H9 -2.32 1.92 1.06 0.01 -0.01 0.09 0.74 -0.68 -0.83 0.03
H10 -2.85 0.21 0.49 -0.05 0.02 -0.04 1.91 1.35 -0.13 0.03
H11 0.67 1.98 -0.62 -0.09 0.10 0.00 0.52 -0.84 -0.07 0.07
H12 1.23 1.27 1.04 0.08 -0.02 0.04 -1.69 0.85 -1.65 0.11
H13 0.04 2.67 0.71 0.05 0.05 -0.08 -0.40 -1.29 0.46 0.06
H14 -1.27 -1.25 -0.19 0.01 0.10 0.01 -3.65 -2.86 -0.10 0.16
H15 1.82 -2.71 -0.20 -0.06 0.04 -0.07 0.74 -2.78 0.98 0.11
H16 2.41 -1.16 -0.55 0.02 -0.12 -0.07 0.24 1.12 0.48 0.08

Sum of the work: 1.42 eV. Energy above the relaxed shape: 1.40 eV

CC#CC[C@@H](C(=O)O)c1cccs1

atom x y z dx dy dz Fx Fy Fz work
C1 1.84 -1.97 3.70 -0.07 0.11 0.01 -0.58 -7.65 -5.97 0.43
C2 1.17 -1.79 2.30 0.03 -0.07 -0.20 20.53 -4.36 26.73 2.21
C3 0.50 -1.64 1.54 -0.01 -0.19 0.03 -21.92 6.58 -26.09 0.91
C4 -0.41 -1.06 0.31 -0.16 0.00 -0.02 7.16 -0.12 1.05 0.58
C5 -0.21 0.57 0.16 -0.05 0.12 0.10 6.88 -10.58 -19.74 1.79
C6 1.42 0.80 -0.13 0.16 -0.02 0.16 -3.40 -3.55 -3.77 0.54
O7 2.11 0.15 -0.91 0.12 -0.03 0.09 -0.94 -0.30 1.29 -0.01
O8 1.72 1.95 0.24 0.10 -0.05 -0.01 4.46 5.66 1.13 -0.08
C9 -1.22 0.74 -1.08 -0.17 -0.11 0.01 6.71 -0.21 0.15 0.56
C10 -0.89 0.63 -2.46 -0.01 0.02 -0.04 -0.48 -0.28 3.58 0.07
C11 -1.96 1.23 -3.11 0.01 0.14 0.10 7.30 -5.55 -11.77 0.94
C12 -2.91 1.66 -2.50 0.03 -0.01 -0.04 -10.88 6.88 6.27 0.32
S13 -2.53 1.60 -0.78 0.01 -0.05 0.01 -3.59 1.67 0.11 0.06
H14 2.35 -1.27 4.10 -0.02 -0.07 -0.03 2.54 5.32 2.31 0.25
H15 2.82 -2.76 3.43 0.11 0.02 0.00 -2.90 1.66 1.05 0.14
H16 1.14 -2.48 4.37 -0.13 0.06 -0.07 0.34 0.17 -0.14 0.01
H17 0.07 -1.56 -0.57 -0.05 0.03 -0.02 -0.97 0.58 0.61 -0.03
H18 -1.38 -1.29 0.45 -0.07 0.03 0.00 -3.27 -0.78 0.35 -0.10
H19 -0.47 0.78 0.91 -0.02 -0.22 -0.04 -6.49 6.98 18.17 1.07
H20 2.70 2.21 -0.14 0.18 0.03 -0.09 -3.33 -1.20 1.29 0.38
H21 -0.04 0.11 -2.86 -0.04 -0.02 -0.04 0.13 0.07 -0.14 0.00
H22 -2.03 1.00 -4.32 -0.01 0.00 -0.04 0.19 1.12 3.00 0.06
H23 -3.87 2.32 -2.80 0.00 0.21 -0.01 2.51 -2.12 0.53 0.23

Sum of the work: 10.34 eV. Energy above the relaxed shape: 10.00 eV

FC(F)(F)OCCCCc1ccccc1

atom x y z dx dy dz Fx Fy Fz work
F1 2.87 3.74 2.88 0.00 0.00 0.00 0.01 0.01 0.01 0.00
C2 2.50 2.48 3.00 0.00 0.00 0.00 0.00 0.02 0.01 0.00
F3 3.54 1.78 3.46 0.00 0.00 0.00 0.00 -0.01 -0.01 0.00
F4 1.56 2.41 3.95 0.00 0.00 0.00 -0.01 0.00 0.00 0.00
O5 2.06 2.04 1.82 0.00 0.00 0.00 0.00 -0.02 0.00 0.00
C6 1.63 0.67 1.78 0.00 0.00 0.00 -0.01 0.00 0.01 0.00
C7 1.12 0.39 0.39 0.00 0.00 0.00 -0.02 0.00 -0.02 0.00
C8 -0.10 1.23 0.03 0.00 0.00 0.00 0.00 0.01 0.02 0.00
C9 -0.63 0.93 -1.37 0.00 0.00 0.00 -0.05 0.03 0.02 0.00
C10 -1.14 -0.48 -1.51 0.00 0.00 0.00 0.08 0.44 0.09 0.00
C11 -2.35 -0.85 -0.90 0.00 0.00 0.00 -0.01 0.02 0.01 0.00
C12 -2.82 -2.16 -0.98 0.00 0.00 0.00 -0.41 -0.03 0.24 0.00
C13 -2.09 -3.12 -1.67 0.00 0.00 0.00 -2.08 0.19 1.30 0.00
C14 -0.95 -2.69 -2.23 -0.06 0.07 0.06 3.64 -4.58 -3.44 0.37
C15 -0.43 -1.45 -2.20 0.00 0.00 0.00 0.03 2.31 0.62 0.00
H16 0.84 0.53 2.53 0.00 0.00 0.00 0.01 0.01 -0.01 0.00
H17 2.48 0.03 2.03 0.00 0.00 0.00 0.00 0.00 0.00 0.00
H18 1.92 0.57 -0.32 0.00 0.00 0.00 0.00 0.00 0.01 0.00
H19 0.87 -0.67 0.34 0.00 0.00 0.00 0.00 0.00 0.00 0.00
H20 -0.89 1.05 0.76 0.00 0.00 0.00 0.01 0.00 -0.02 0.00
H21 0.16 2.29 0.09 0.00 0.00 0.00 0.00 -0.01 0.00 0.00
H22 0.16 1.10 -2.10 0.00 0.00 0.00 0.00 -0.01 0.00 0.00
H23 -1.43 1.63 -1.60 0.00 0.00 0.00 0.00 0.00 0.00 0.00
H24 -2.92 -0.11 -0.36 0.00 0.00 0.00 0.01 0.00 -0.01 0.00
H25 -3.75 -2.43 -0.51 0.00 0.00 0.00 -0.03 0.05 0.03 0.00
H26 -2.45 -4.13 -1.74 0.00 0.00 0.00 0.19 0.06 -0.10 0.00
H27 -0.32 -3.50 -2.83 0.00 0.00 0.00 -1.32 1.71 1.26 0.00
H28 0.51 -1.18 -2.68 0.00 0.00 0.00 -0.06 -0.21 -0.02 0.00

Sum of the work: 0.37 eV. Energy above the relaxed shape: 0.38 eV

C#CCC(=C=O)c1cccs1

atom x y z dx dy dz Fx Fy Fz work
C1 2.76 1.52 0.73 -0.01 0.01 0.07 0.09 0.07 -0.23 0.01
C2 2.29 0.44 0.59 0.02 0.02 -0.05 -0.75 -1.98 0.36 0.04
C3 1.68 -0.91 0.59 0.04 0.00 -0.02 -1.42 0.81 -0.38 0.02
C4 0.16 -0.83 0.91 -0.01 0.05 -0.03 -0.33 -0.62 0.73 0.02
C5 -0.26 -1.37 2.08 -0.04 0.01 -0.02 1.19 0.84 -2.09 0.00
O6 -0.49 -1.87 3.10 0.05 -0.03 -0.02 -0.32 -0.09 0.39 0.01
C7 -0.81 -0.27 -0.09 -0.02 0.02 -0.10 -0.79 -4.47 7.67 0.42
C8 -0.54 0.37 -1.14 -0.04 0.00 0.01 4.57 3.34 -5.28 0.12
C9 -1.66 0.85 -1.80 0.01 0.05 0.05 -3.11 -0.25 -0.77 0.04
C10 -2.83 0.43 -1.15 -0.01 -0.03 0.05 2.69 0.89 -1.03 0.05
S11 -2.56 -0.46 0.26 -0.06 -0.07 0.01 1.83 0.30 -0.51 0.07
H12 3.21 2.44 0.65 -0.01 -0.04 -0.04 0.65 1.49 0.11 0.04
H13 1.76 -1.32 -0.42 -0.01 0.02 -0.04 0.12 -0.14 0.23 0.01
H14 2.17 -1.56 1.29 0.01 0.00 -0.02 0.22 -0.12 0.10 0.00
H15 0.55 0.59 -1.51 0.04 0.03 -0.02 -2.24 -0.46 0.87 0.06
H16 -1.66 1.34 -2.78 -0.01 0.00 0.00 -0.08 -0.06 0.58 0.00
H17 -3.78 0.61 -1.48 0.05 -0.05 0.01 -2.32 0.45 -0.75 0.07

Sum of the work: 0.98 eV. Energy above the relaxed shape: 1.00 eV